Conformers (computed, isolated molecules, atoms numbered as in the SMILES, hydrogens last, ±0.4 kJ/mol)

**CO[C@@H](F)S/C(=C/B(O)O/C=C/c1cccnn1)c1ncsn1**

conformer: shape | energy above the lowest (kJ/mol)
- 1: C1-O2-C3-F4 -55°; O2-C3-S5-C6 65°; C3-S5-C6-C7 -92°; C6-C7-B8-O9 127°; C7-B8-O9-H29 176° | 0.00
- 2: C1-O2-C3-F4 69°; O2-C3-S5-C6 -45°; C3-S5-C6-C7 -65°; C6-C7-B8-O9 127°; C7-B8-O9-H29 -7° | 5.10
- 3: C1-O2-C3-F4 157°; O2-C3-S5-C6 173°; C3-S5-C6-C7 104°; C6-C7-B8-O9 -123°; C7-B8-O9-H29 10° | 7.60
- 4: C1-O2-C3-F4 163°; O2-C3-S5-C6 -55°; C3-S5-C6-C7 -84°; C6-C7-B8-O9 100°; C7-B8-O9-H29 -11° | 13.25
- 5: C1-O2-C3-F4 167°; O2-C3-S5-C6 -40°; C3-S5-C6-C7 128°; C6-C7-B8-O9 131°; C7-B8-O9-H29 -8° | 15.13

**CO[C@@H](F)S/C(=C\B(O)O/C=C/c1cccnn1)c1ncsn1**

- 1: C1-O2-C3-F4 -58°; O2-C3-S5-C6 -165°; C3-S5-C6-C7 123°; C6-C7-B8-O9 -4°; C7-B8-O9-H29 2° | 0.00
- 2: C1-O2-C3-F4 78°; O2-C3-S5-C6 40°; C3-S5-C6-C7 -128°; C6-C7-B8-O9 9°; C7-B8-O9-H29 -4° | 8.88
- 3: C1-O2-C3-F4 159°; O2-C3-S5-C6 165°; C3-S5-C6-C7 107°; C6-C7-B8-O9 -2°; C7-B8-O9-H29 0° | 8.93
- 4: C1-O2-C3-F4 74°; O2-C3-S5-C6 64°; C3-S5-C6-C7 85°; C6-C7-B8-O9 5°; C7-B8-O9-H29 1° | 19.97
- 5: C1-O2-C3-F4 66°; O2-C3-S5-C6 -59°; C3-S5-C6-C7 66°; C6-C7-B8-O9 53°; C7-B8-O9-H29 -12° | 20.60

**CO[C@@H](F)S/C(=C\B(O)O/C=C\c1cccnn1)c1ncsn1**

- 1: C1-O2-C3-F4 159°; O2-C3-S5-C6 165°; C3-S5-C6-C7 108°; C6-C7-B8-O9 -3°; C7-B8-O9-H29 1° | 0.00
- 2: C1-O2-C3-F4 76°; O2-C3-S5-C6 -165°; C3-S5-C6-C7 129°; C6-C7-B8-O9 -19°; C7-B8-O9-H29 6° | 4.41
- 3: C1-O2-C3-F4 74°; O2-C3-S5-C6 -171°; C3-S5-C6-C7 121°; C6-C7-B8-O9 -7°; C7-B8-O9-H29 2° | 12.96
- 4: C1-O2-C3-F4 74°; O2-C3-S5-C6 -169°; C3-S5-C6-C7 133°; C6-C7-B8-O9 -157°; C7-B8-O9-H29 2° | 15.50
- 5: C1-O2-C3-F4 75°; O2-C3-S5-C6 64°; C3-S5-C6-C7 87°; C6-C7-B8-O9 4°; C7-B8-O9-H29 1° | 19.59

**OB(O)[C@@H](Cc1ncn[nH]1)c1ccsc1Cl**

- 1: H17-O1-B2-O3 177°; O1-B2-O3-H18 -2°; O1-B2-C4-C5 -33°; B2-C4-C5-C6 74°; C4-C5-C6-N7 -67°; hydrogen bond O1-H···N7 1.82 Å | 0.00
- 2: H17-O1-B2-O3 -4°; O1-B2-O3-H18 169°; O1-B2-C4-C5 167°; B2-C4-C5-C6 65°; C4-C5-C6-N7 -82°; hydrogen bond O3-H···N7 1.89 Å | 5.54
- 3: H17-O1-B2-O3 -175°; O1-B2-O3-H18 0°; O1-B2-C4-C5 -173°; B2-C4-C5-C6 69°; C4-C5-C6-N7 100°; hydrogen bond N10-H···O3 2.24 Å | 16.09
- 4: H17-O1-B2-O3 -180°; O1-B2-O3-H18 0°; O1-B2-C4-C5 171°; B2-C4-C5-C6 -171°; C4-C5-C6-N7 155° | 22.97
- 5: H17-O1-B2-O3 5°; O1-B2-O3-H18 -8°; O1-B2-C4-C5 142°; B2-C4-C5-C6 -59°; C4-C5-C6-N7 28° | 33.71

**C=CO[C@@H](/C=C/C(F)(F)F)CCO**

- 1: C1-C2-O3-C4 -170°; C2-O3-C4-C5 80°; O3-C4-C5-C6 5°; C5-C6-C7-F8 0°; O3-C4-C11-C12 64° | 0.00
- 2: C1-C2-O3-C4 -6°; C2-O3-C4-C5 83°; O3-C4-C5-C6 6°; C5-C6-C7-F8 122°; O3-C4-C11-C12 59° | 0.12
- 3: C1-C2-O3-C4 -7°; C2-O3-C4-C5 80°; O3-C4-C5-C6 12°; C5-C6-C7-F8 0°; O3-C4-C11-C12 -176° | 0.95
- 4: C1-C2-O3-C4 -175°; C2-O3-C4-C5 78°; O3-C4-C5-C6 5°; C5-C6-C7-F8 121°; O3-C4-C11-C12 55° | 3.73
- 5: C1-C2-O3-C4 -7°; C2-O3-C4-C5 81°; O3-C4-C5-C6 7°; C5-C6-C7-F8 1°; O3-C4-C11-C12 64° | 4.21

**N#C[C@@H]1CC[C@@]2(CN)[C@@H](O)CO[C@@H]12**

- 1: C5-C6-C7-N8 67°; C6-C7-N8-H21 -75°; C6-C9-O10-H24 -58°; hydrogen bond O10-H···N8 2.18 Å | 0.00
- 2: C5-C6-C7-N8 71°; C6-C7-N8-H21 159°; C6-C9-O10-H24 -64° | 8.52
- 3: C5-C6-C7-N8 -175°; C6-C7-N8-H21 -156°; C6-C9-O10-H24 -152° | 13.90
- 4: C5-C6-C7-N8 53°; C6-C7-N8-H21 -173°; C6-C9-O10-H24 70° | 14.53
- 5: C5-C6-C7-N8 61°; C6-C7-N8-H21 -72°; C6-C9-O10-H24 -173° | 18.96